Calculated positions (Å) and forces (kcal/mol/Å, ±0.2), distorted molecules. Atoms in the order of the SMILES, hydrogens last

NC[C@@H](O)[C@@H](O)CC1CCC1

Energy above the relaxed shape: 37.7 kcal/mol

atom	x (Å)	y (Å)	z (Å)	Fx (kcal/mol/Å)	Fy (kcal/mol/Å)	Fz (kcal/mol/Å)
N1	-2.624	0.980	1.226	38.6	-11.2	-15.7
C2	-1.938	-0.060	2.006	-82.2	-6.3	5.2
C3	-1.650	-1.247	1.158	27.7	-53.1	2.7
O4	-2.880	-1.869	0.669	32.4	12.1	32.6
C5	-0.619	-1.001	-0.026	-101.4	-9.7	-5.3
O6	-1.411	-0.296	-1.060	-4.4	23.6	36.9
C7	0.537	-0.210	0.371	55.5	-24.1	13.3
C8	1.597	-0.203	-0.705	-0.1	-3.6	-21.9
C9	1.276	0.734	-1.979	162.6	-98.9	54.4
C10	2.863	1.026	-1.942	-29.5	-43.1	-19.6
C11	2.875	0.637	-0.474	16.1	-59.5	-17.4
H12	-3.532	0.691	1.020	-38.7	-15.2	-9.8
H13	-2.708	1.827	1.715	1.8	25.9	17.5
H14	-1.102	0.366	2.421	50.5	17.2	20.1
H15	-2.602	-0.394	2.858	16.5	3.7	-15.9
H16	-1.167	-2.015	1.854	-13.5	18.6	-20.5
H17	-2.939	-1.558	-0.219	-3.5	8.4	-28.6
H18	-0.459	-2.027	-0.440	12.1	23.2	4.1
H19	-1.816	0.488	-0.530	19.6	-36.0	-26.1
H20	0.965	-0.669	1.281	0.3	-0.4	-3.6
H21	0.356	0.803	0.659	-17.6	16.4	0.1
H22	1.863	-1.275	-1.011	-7.6	34.5	6.1
H23	0.995	0.252	-2.798	-43.1	-35.0	-77.2
H24	0.812	1.492	-1.628	-83.2	117.6	38.7
H25	3.174	1.975	-2.208	13.6	47.7	-9.1
H26	3.381	0.324	-2.646	-8.9	7.3	21.7
H27	2.738	1.435	0.177	-13.9	37.9	23.2
H28	3.728	0.076	-0.074	0.1	2.0	-5.8

C#C[C@@H]1C[C@H]1/C=C\c1ccc(C#N)cc1

Energy above the relaxed shape: 8.5 kcal/mol

atom	x (Å)	y (Å)	z (Å)	Fx (kcal/mol/Å)	Fy (kcal/mol/Å)	Fz (kcal/mol/Å)
C1	3.374	0.014	2.208	-16.6	13.3	1.4
C2	2.377	0.697	2.275	-14.3	8.5	-0.7
C3	1.139	1.494	2.296	15.9	-39.2	10.6
C4	0.041	1.116	3.284	11.4	3.7	7.0
C5	-0.145	0.772	1.846	-6.0	51.3	-0.7
C6	-1.097	1.605	1.036	17.6	-38.8	6.9
C7	-1.508	1.276	-0.188	6.1	-14.6	-31.4
C8	-1.025	0.160	-1.105	-2.9	29.2	46.5
C9	-1.945	-0.417	-1.962	24.1	4.4	0.2
C10	-1.522	-1.435	-2.800	-42.2	0.8	-6.3
C11	-0.249	-1.896	-2.757	32.6	4.4	19.5
C12	0.139	-2.980	-3.583	26.7	-41.2	-36.0
N13	0.518	-3.851	-4.279	-17.2	33.3	28.1
C14	0.676	-1.292	-1.861	45.6	-47.7	-32.0
C15	0.324	-0.296	-1.044	-42.6	35.4	12.0
H16	4.271	-0.528	2.172	10.0	-7.8	-0.4
H17	1.283	2.525	2.050	-5.0	8.3	-3.2
H18	-0.511	1.952	3.701	-1.1	-4.4	-2.7
H19	0.256	0.308	3.983	-0.8	6.4	-5.9
H20	-0.007	-0.241	1.595	0.7	-20.8	-9.1
H21	-1.526	2.457	1.512	-4.5	11.0	6.8
H22	-2.270	1.899	-0.626	-4.4	3.2	-4.0
H23	-2.940	-0.042	-2.006	-13.4	2.8	0.2
H24	-2.245	-1.892	-3.457	1.0	-2.0	-3.7
H25	1.737	-1.631	-1.845	-23.3	1.9	-3.7
H26	1.024	0.198	-0.391	2.8	-1.3	0.7